Bond dissociation enthalpies (calculated, isolated molecules, 298.15 K, some bonds left out, ±0.02 eV)

**O=C(NB(O)O)NC(F)(F)F**

bond	radicals formed	bond dissociation enthalpy (eV)
B-O	O=C(N[B]O)NC(F)(F)F + [OH]	6.567
B-N	[NH]C(=O)NC(F)(F)F + O[B]O	5.983
C-F	O=C(NB(O)O)N[C](F)F + [F]	5.398
O-H	[O]B(O)NC(=O)NC(F)(F)F + [H]	5.270
N-H	O=C([N]B(O)O)NC(F)(F)F + [H]	5.140
C-N	O=[C]NC(F)(F)F + [NH]B(O)O	4.925
N-H	O=C([N]C(F)(F)F)NB(O)O + [H]	4.878
C-N	[NH]C(=O)NB(O)O + F[C](F)F	4.447
C-N	O=[C]NB(O)O + [NH]C(F)(F)F	4.262

**O=C(NBr)NOC(F)(F)F**

bond	radicals formed	bond dissociation enthalpy (eV)
C-F	O=C(NBr)NO[C](F)F + [F]	5.581
N-H	O=C([N]Br)NOC(F)(F)F + [H]	4.204
N-H	O=C([N]OC(F)(F)F)NBr + [H]	3.988
C-N	O=[C]NOC(F)(F)F + [NH]Br	3.573
C-O	[O]NC(=O)NBr + F[C](F)F	3.060
N-O	[NH]C(=O)NBr + [O]C(F)(F)F	2.874
Br-N	[NH]C(=O)NOC(F)(F)F + [Br]	2.328

**O=C(NBr)Nc1ccc(Cl)cc1**

bond	radicals formed	bond dissociation enthalpy (eV)
C-H	O=C(NBr)Nc1c[c]c(Cl)cc1 + [H]	4.964
C-H	O=C(NBr)Nc1[c]cc(Cl)cc1 + [H]	4.918
C-N	[NH]C(=O)NBr + Clc1cc[c]cc1	4.720
C-Cl	O=C(NBr)Nc1cc[c]cc1 + [Cl]	4.221
N-H	O=C([N]c1ccc(Cl)cc1)NBr + [H]	4.076
N-H	O=C([N]Br)Nc1ccc(Cl)cc1 + [H]	4.054
C-N	O=[C]Nc1ccc(Cl)cc1 + [NH]Br	3.576
Br-N	[NH]C(=O)Nc1ccc(Cl)cc1 + [Br]	2.209

**O=C(NC1CO1)NC(F)(F)F**

bond	radicals formed	bond dissociation enthalpy (eV)
C-F	O=C(N[C](F)F)NC1CO1 + [F]	5.404
N-H	O=C([N]C(F)(F)F)NC1CO1 + [H]	4.838
N-H	O=C([N]C1CO1)NC(F)(F)F + [H]	4.494
C-H	O=C(NC1[CH]O1)NC(F)(F)F + [H]	4.437
C-H	O=C(N[C]1CO1)NC(F)(F)F + [H]	4.436
C-N	[NH]C(=O)NC(F)(F)F + [CH]1CO1	4.425
C-N	[NH]C(=O)NC1CO1 + F[C](F)F	4.414
C-N	O=[C]NC1CO1 + [NH]C(F)(F)F	4.188
C-N	O=[C]NC(F)(F)F + [NH]C1CO1	4.062

**O=C(NCCl)NCc1ccccc1**

bond	radicals formed	bond dissociation enthalpy (eV)
C-H	O=C(NCCl)NCc1[c]cccc1 + [H]	4.926
C-H	O=C(NCCl)NCc1cc[c]cc1 + [H]	4.891
C-H	O=C(NCCl)NCc1c[c]ccc1 + [H]	4.881
N-H	O=C([N]CCl)NCc1ccccc1 + [H]	4.544
N-H	O=C([N]Cc1ccccc1)NCCl + [H]	4.477
C-C	[CH2]NC(=O)NCCl + [c]1ccccc1	4.205
C-N	O=[C]NCCl + [NH]Cc1ccccc1	4.195
C-H	O=C(N[CH]Cl)NCc1ccccc1 + [H]	4.146
C-N	O=[C]NCc1ccccc1 + [NH]CCl	4.100
C-N	[NH]C(=O)NCc1ccccc1 + [CH2]Cl	3.918
C-H	O=C(N[CH]c1ccccc1)NCCl + [H]	3.601
C-N	[NH]C(=O)NCCl + [CH2]c1ccccc1	3.470
C-Cl	[CH2]NC(=O)NCc1ccccc1 + [Cl]	3.460

**O=C(NCF)NCc1ccccc1**

bond	radicals formed	bond dissociation enthalpy (eV)
C-H	O=C(NCF)NCc1cc[c]cc1 + [H]	4.890
C-H	O=C(NCF)NCc1c[c]ccc1 + [H]	4.882
C-H	O=C(NCF)NCc1[c]cccc1 + [H]	4.872
C-F	[CH2]NC(=O)NCc1ccccc1 + [F]	4.812
N-H	O=C([N]Cc1ccccc1)NCF + [H]	4.534
N-H	O=C([N]CF)NCc1ccccc1 + [H]	4.526
C-H	O=C(N[CH]F)NCc1ccccc1 + [H]	4.282
C-C	[CH2]NC(=O)NCF + [c]1ccccc1	4.208
C-N	[NH]C(=O)NCc1ccccc1 + [CH2]F	4.193
C-N	O=[C]NCF + [NH]Cc1ccccc1	4.175
C-N	O=[C]NCc1ccccc1 + [NH]CF	4.085
C-H	O=C(N[CH]c1ccccc1)NCF + [H]	3.600
C-N	[NH]C(=O)NCF + [CH2]c1ccccc1	3.471

**O=C(NCO)NCF**

bond	radicals formed	bond dissociation enthalpy (eV)
C-F	[CH2]NC(=O)NCO + [F]	4.788
O-H	[O]CNC(=O)NCF + [H]	4.707
N-H	O=C([N]CF)NCO + [H]	4.604
N-H	O=C([N]CO)NCF + [H]	4.592
C-H	O=C(N[CH]F)NCO + [H]	4.334
C-N	[NH]C(=O)NCO + [CH2]F	4.250
C-N	O=[C]NCF + [NH]CO	4.242
C-N	O=[C]NCO + [NH]CF	4.177
C-N	[NH]C(=O)NCF + [CH2]O	4.137
C-H	O=C(N[CH]O)NCF + [H]	4.124
C-O	[CH2]NC(=O)NCF + [OH]	4.109

**O=C(NCO)NCO**

bond	radicals formed	bond dissociation enthalpy (eV)
O-H	[O]CNC(=O)NCO + [H]	4.691
N-H	O=C([N]CO)NCO + [H]	4.576
C-N	O=[C]NCO + [NH]CO	4.273
C-H	O=C(N[CH]O)NCO + [H]	4.131
C-N	[NH]C(=O)NCO + [CH2]O	4.128
C-O	[CH2]NC(=O)NCO + [OH]	4.083